**Bonds broken and formed (calculated, isolated molecules, 298.15 K, bond dissociation enthalpies in kJ/mol, ±2 kJ/mol)**

CON1CCCCC1 + methane (C) -> dimethyl ether (COC) + piperidine (C1CCNCC1)
Broken: O-N in CON1CCCCC1 233.4, C-H in methane (C) 438.0
Formed: O-C in dimethyl ether (COC) 349.5, N-H in piperidine (C1CCNCC1) 397.7
ΔH = 671.4 - 747.2 = -75.8 kJ/mol

O=CN(CCCl)Cc1ccc(F)cc1 + chloromethane (CCl) -> CCN(C=O)CCCl + Fc1ccc(Cl)cc1
Broken: C-C in O=CN(CCCl)Cc1ccc(F)cc1 408.0, C-Cl in chloromethane (CCl) 349.7
Formed: C-C in CCN(C=O)CCCl 350.4, C-Cl in Fc1ccc(Cl)cc1 405.7
ΔH = 757.7 - 756.1 = 1.6 kJ/mol